Calculated enthalpies of isomers (gas phase, 298.15 K, ±1 kJ/mol):

**C7H8O2S**

isomer: enthalpy above the lowest of these (kJ/mol)
C#CCC(=O)/C=C\[C@H](O)S: 7
C#CCC(=O)/C=C/[C@H](O)S: 0

**C7H9ClFN4O3P**

CP(C)O/N=C\c1nc(F)nn1C(=O)OCCl: 0
CP(C)O/N=C/c1nc(F)nn1C(=O)OCCl: 1